**Heats of reaction, computed (gas phase, 298.15 K, from a machine-learned potential, ±0.7 kcal/mol)**

| reaction | type | reaction enthalpy (kcal/mol) | Gibbs energy of reaction (kcal/mol) |
| --- | --- | --- | --- |
| OCc1ccc(C2CCC2)cc1 + methane (C) = methanol (CO) + (4-methylphenyl)cyclobutane (Cc1ccc(C2CCC2)cc1) | exchange of groups with methane | 4.8 | 2.4 |
| OCc1ccc(Cl)cc1 + chlorine (ClCl) = OCc1ccc(Cl)c(Cl)c1 + hydrogen chloride (Cl) | chlorination of the aromatic ring | -27.9 | -27.2 |
| OCc1ccc(F)cc1 + methane (C) = methanol (CO) + Cc1ccc(F)cc1 | exchange of groups with methane | 3.9 | 1.6 |
| OOc1ccc(Cc2ccccc2)cc1 + chlorine (ClCl) = OOc1ccc(Cc2ccc(Cl)cc2)cc1 + hydrogen chloride (Cl) | chlorination of the aromatic ring | -29.5 | -28.9 |
| OOc1ccc(F)cc1 + nitric acid (O[N+](=O)[O-]) = O=[N+]([O-])c1cc(F)ccc1OO + water (O) | nitration of the aromatic ring with nitric acid | -25.5 | -23.0 |
| [N-]=[N+]=NC(=O)c1ccc(S)cc1 + acetylene (C#C) = O=C(c1ccc(S)cc1)n1ccnn1 | addition of acetylene to the azide | -56.6 | -43.8 |
| [N-]=[N+]=Nc1ccc(C=O)cc1 + nitric acid (O[N+](=O)[O-]) = [N-]=[N+]=Nc1ccc(C=O)cc1[N+](=O)[O-] + water (O) | nitration of the aromatic ring with nitric acid | -22.4 | -21.1 |
| [SiH3]c1ccc(-c2ccc(Cl)cc2)cc1 + chlorine (ClCl) = [SiH3]c1ccc(-c2ccc(Cl)cc2)c(Cl)c1 + hydrogen chloride (Cl) | chlorination of the aromatic ring | -27.6 | -27.0 |